# Geometry (calculated, isolated molecules, Å, at the energy minimum)

33
C13H14FNO3Si
C 2.3700 1.3034 -2.4849
H -0.9571 -4.8979 1.1627
C -1.3250 -3.9635 0.7528
H -1.5464 2.1557 -2.5811
O -0.2517 1.0748 3.1958
O -0.8985 -1.0200 3.7775
C -0.6078 -1.8413 1.0060
H 3.1345 1.1332 -1.7261
H 1.5620 2.9765 0.2234
C -0.5503 -0.2549 2.9324
C -0.5714 1.9483 -3.0232
H 1.1320 4.0434 -1.1213
C -0.3730 -0.5577 1.4955
C -0.6787 -3.5696 -0.5848
H -0.3046 2.7959 -3.6566
H -1.3362 -3.7551 -1.4303
C -0.0189 -1.0784 -1.1493
C -0.3729 1.4417 4.4513
H -0.1258 3.3480 -0.0895
H -0.5399 2.1987 6.5735
H -0.6674 1.0697 -3.6615
C -0.4216 -2.1116 -0.3481
H 2.3125 0.4155 -3.1148
H 0.2582 -4.0986 -0.7589
H -2.4108 -3.9994 0.6769
F 0.1815 -1.2987 -2.4579
C -0.4590 1.8503 5.5760
C 0.1942 0.2101 -0.6359
H 2.6978 2.1366 -3.1087
C 0.8335 3.1520 -0.5675
Si 0.7202 1.6860 -1.7015
O -0.9951 -2.9206 1.7062
N 0.0154 0.4273 0.6718
SMILES: C#COC(=O)c1nc([Si](C)(C)C)c(F)c2c1OCC2

22
C7H13NO
H -0.3237 -2.6163 -2.1167
H -0.6792 2.0958 -1.7121
C 1.3058 0.0250 0.9909
C 1.9165 -0.9147 -0.0529
C 0.4026 -1.8829 -1.7973
H 2.1044 0.6281 1.4235
H 0.6960 -1.1254 -2.5121
H 0.6052 -2.6784 0.1218
H 0.8675 -0.5662 1.8016
C -1.5699 -0.2062 1.4632
H -1.3459 -1.2200 1.1375
C -1.2169 2.5780 -0.8985
O -1.7688 1.6034 -0.0188
C 0.9256 -1.9072 -0.5725
H -2.0647 3.1395 -1.2763
H -1.2416 -0.1011 2.4956
H -0.5272 3.2291 -0.3661
H 2.3060 -0.3126 -0.8742
N 0.3667 0.9291 0.3607
H 2.7561 -1.4399 0.4081
H -2.6418 -0.0455 1.4150
C -0.8726 0.7882 0.5794
SMILES: C=CCC/N=C(\C)OC

45
C15H24BN3O2
C -4.1242 -0.3258 0.1232
H 0.4839 -1.9452 2.4281
C 3.1818 2.3081 0.0351
H -4.7748 -2.3561 -0.1122
C -3.0387 -1.9165 -1.3145
H 0.6393 2.4012 -0.0248
H 0.4454 1.5949 -2.3273
H 3.9458 2.8189 1.9602
O -3.8905 -4.2592 -1.6346
H 2.7148 0.2912 -0.5984
C -1.3647 1.4981 -1.4286
C -2.1539 -0.8913 -1.6375
H -1.1846 -3.0968 -2.7973
H 3.9808 1.1135 1.6364
H -0.4280 -1.5057 0.2442
O -1.8509 -3.7718 -2.6688
C 0.4292 0.4434 0.7862
H 4.1681 2.3631 -0.4304
C 1.2612 0.5879 2.1015
H 1.4350 2.7268 2.1625
N 2.0772 -0.6247 2.2346
C 2.0774 1.8578 2.3289
H 2.8924 -0.5357 1.6388
C -4.0548 -1.6053 -0.4049
H -0.6096 0.6849 1.0234
C 3.3638 2.0080 1.5175
N -3.2646 0.6529 -0.1864
H 2.4234 1.5206 -1.7988
H -1.3247 -1.0352 -2.3199
H 0.5363 0.5391 2.9191
C 0.8432 1.3713 -0.3598
H 2.3465 1.8709 3.3862
H 1.1562 -1.1978 -0.4418
C -2.2950 0.3687 -1.0577
C 1.2264 -1.6739 1.6749
H -4.8986 -0.0648 0.8330
C 0.5417 -1.0572 0.4492
H 1.8110 -2.5630 1.4461
N 0.0336 1.0920 -1.5537
H -1.5052 2.2979 -0.6936
B -2.9058 -3.3631 -1.9066
C 2.3264 1.3039 -0.7316
H -3.7126 -5.1157 -2.0289
H 2.7321 3.2993 -0.0763
H -1.6914 1.8903 -2.3945
SMILES: OB(O)c1ccnc(CN[C@@H]2CCCC[C@@H]3NCC[C@@H]32)c1

45
C15H24BN3O2
O 2.7930 -1.7150 -3.6741
H 0.1038 -0.0405 2.7615
C -0.8488 -0.4715 0.8726
H -1.5521 2.1038 -1.6545
H 1.5958 -2.2815 -1.4584
C 3.1799 -0.8330 -1.3578
C -2.1239 -0.0727 0.1344
H -1.8229 0.9343 3.9357
B 3.5298 -0.8834 -2.8817
C 3.5294 -0.0055 0.8689
H 3.0414 -1.7343 -4.5985
C 1.8714 -1.5512 0.5453
H 4.7357 -0.1380 -4.2608
C 0.7197 -2.3431 1.1202
O 4.5489 -0.0915 -3.3231
H -2.6837 0.7114 -3.1056
H 0.7656 -2.2666 2.2046
H -3.9555 0.4869 -1.9031
H 4.0580 0.6237 1.5738
H -1.2553 -1.1496 2.8468
H -2.8572 0.6643 2.5599
N 2.5468 -0.7565 1.3820
C -1.4798 2.2918 2.3155
H -2.2407 2.9926 2.6658
H -0.3885 2.1106 0.4522
N -0.5968 -1.9024 0.6550
C -2.8810 0.6305 -2.0383
H 4.6749 0.6316 -0.8284
C 2.1637 -1.6170 -0.8185
H 0.8240 -3.3955 0.8531
C -1.3950 2.3689 0.7885
H -0.0273 0.1217 0.4462
H -0.6627 -2.0986 -0.3362
H -2.9652 -0.5670 0.6266
H -2.5221 -1.4783 -1.5167
C -1.8300 0.9056 2.8444
H -1.0748 -0.4786 -1.7230
N -2.4852 1.8522 -1.3427
C -2.4013 1.4768 0.0779
H -0.5318 2.6208 2.7462
C -0.9078 -0.2200 2.3893
H -3.3892 1.6565 0.5122
H -1.5736 3.3957 0.4644
C 3.8751 -0.0027 -0.4733
C -2.1044 -0.4858 -1.3481
SMILES: OB(O)c1ccnc(CN[C@@H]2CCCC[C@H]3NCC[C@H]32)c1